# Computed electron affinities of radicals (gas phase, 298.15 K, ±2 kJ/mol)

radical: anion; electron affinity (kJ/mol)
[C]#CCCCCCC#C: [C-]#CCCCCCC#C; 288.4
[C]#CCCCCCC=O: [C-]#CCCCCCC=O; 293.7
C#CCCCC[CH]C=O: C#CCCCC[CH-]C=O; 178.9
[C]#CCCCCCCC: [C-]#CCCCCCCC; 279.9
[C]#CCCCCCCl: [C-]#CCCCCCCl; 303.2
[C]#CCCCCCSC: [C-]#CCCCCCSC; 301.8